Computed acidities (gas phase, 298.15 K, machine-learned potential, ±0.5 kcal/mol)

CCCC(O)CC(C)(C)C

ion formed,atom,deprotonation enthalpy (kcal/mol)
CCCC([O-])CC(C)(C)C,O,368.7

CC(=O)NC1NC(=O)NC1=O

ion formed,atom,deprotonation enthalpy (kcal/mol)
CC(=O)NC1NC(=O)[N-]C1=O,N,334.0
CC(=O)NC1[N-]C(=O)NC1=O,N,339.7
CC(=O)[N-]C1NC(=O)NC1=O,N,339.7
CC(=O)N[c-]1[nH]c(=O)[nH]c1=O,C,349.5
[CH2-]C(=O)NC1NC(=O)NC1=O,C,358.7

CS(=O)(=O)c1cccnn1

ion formed,atom,deprotonation enthalpy (kcal/mol)
[CH2-]S(=O)(=O)c1cccnn1,C,358.6

NCC=CP

ion formed,atom,deprotonation enthalpy (kcal/mol)
[NH-]CC=CP,N,388.7

C#CCCCOC(C)=O

ion formed,atom,deprotonation enthalpy (kcal/mol)
C#CCCCOC([CH2-])=O,C,368.9
[C-]#CCCCOC(C)=O,C,376.7

NCC1C=CC=CC=C1

ion formed,atom,deprotonation enthalpy (kcal/mol)
[NH-]CC1C=CC=CC=C1,N,389.3

N#CCC(=O)OCCc1ccccc1

ion formed,atom,deprotonation enthalpy (kcal/mol)
N#C[CH-]C(=O)OCCc1ccccc1,C,337.9

CN(C)c1ccc2nc(Cl)[nH]c2c1

ion formed,atom,deprotonation enthalpy (kcal/mol)
CN(C)c1ccc2nc(Cl)[n-]c2c1,N,333.0

N#Cc1ccc(-c2cc(CN)on2)cc1

ion formed,atom,deprotonation enthalpy (kcal/mol)
N#Cc1ccc(-c2cc(C[NH-])on2)cc1,N,377.5

CS(=O)(=O)c1ccc(C(=O)O)s1

ion formed,atom,deprotonation enthalpy (kcal/mol)
CS(=O)(=O)c1ccc(C(=O)[O-])s1,O,326.3
[CH2-]S(=O)(=O)c1ccc(C(=O)O)s1,C,353.7